# Bonds broken and formed (calculated, gas phase, 298.15 K, bond dissociation enthalpies in kJ/mol, from a machine-learned potential, ±3 kJ/mol)

COCC=CC(=O)OCc1ccc(F)cc1 + N (ammonia) → COCC=CC(=O)OCN + Fc1ccccc1 (fluorobenzene)
Broken: C-C in COCC=CC(=O)OCc1ccc(F)cc1 425, N-H in N (ammonia) 449
Formed: C-N in COCC=CC(=O)OCN 377, C-H in Fc1ccccc1 (fluorobenzene) 476
ΔH = 874 - 853 = 21 kJ/mol